# Conformers (calculated, isolated molecules, atoms numbered as in the SMILES, hydrogens last, machine-learned potential, ±0.4 kJ/mol)

## Nc1cncnc1/N=C\[C@@]1(C#Cc2ccccc2)CCCCN1

conformer,shape,ΔE (kJ/mol)
1,H24-N1-C2-C3 -162°; N6-C7-N8-C9 64°; N8-C9-C10-C11 40°; C9 on C10 equatorial; C11 on C10 axial; hydrogen bond N23-H···N6 2.18 Å,0.0
2,H24-N1-C2-C3 -154°; N6-C7-N8-C9 -82°; N8-C9-C10-C11 134°; C9 on C10 equatorial; C11 on C10 axial,15.1
3,H24-N1-C2-C3 159°; N6-C7-N8-C9 58°; N8-C9-C10-C11 38°; hydrogen bond N23-H···N6 2.23 Å,23.0
4,H24-N1-C2-C3 -28°; N6-C7-N8-C9 74°; N8-C9-C10-C11 155°; C9 on C10 equatorial; C11 on C10 axial,23.7
5,H24-N1-C2-C3 -158°; N6-C7-N8-C9 -65°; N8-C9-C10-C11 -34°,28.7

## Nc1ccc(CC(=O)C(=O)CS)cc1

conformer,shape,ΔE (kJ/mol)
1,H15-N1-C2-C3 157°; C4-C5-C6-C7 -79°; C5-C6-C7-O8 101°; C6-C7-C9-O10 -25°; C7-C9-C11-S12 -73°,0.0
2,H15-N1-C2-C3 156°; C4-C5-C6-C7 -102°; C5-C6-C7-O8 -96°; C6-C7-C9-O10 6°; C7-C9-C11-S12 -77°,2.2
3,H15-N1-C2-C3 157°; C4-C5-C6-C7 -81°; C5-C6-C7-O8 96°; C6-C7-C9-O10 -6°; C7-C9-C11-S12 77°,2.3
4,H15-N1-C2-C3 -26°; C4-C5-C6-C7 100°; C5-C6-C7-O8 103°; C6-C7-C9-O10 -21°; C7-C9-C11-S12 166°,3.8
5,H15-N1-C2-C3 157°; C4-C5-C6-C7 100°; C5-C6-C7-O8 105°; C6-C7-C9-O10 -23°; C7-C9-C11-S12 167°,3.8